# Reaction energies, computed (gas phase, 298.15 K, from a machine-learned potential, ±2 kJ/mol)

reaction,type,heat of reaction (kJ/mol),Gibbs energy of reaction (kJ/mol)
CC(Cl)CN(C)C + chlorine (ClCl) → CC(Cl)CN(C)CCl + hydrogen chloride (Cl),chlorination of a saturated carbon,-139.0,-136.5
CC(Cl)CN(C)C + methane (C) → chloroethane (CCCl) + CCN(C)C,exchange of groups with methane,22.8,13.7
CC(Cl)CS + methane (C) → CC(C)Cl + methanethiol (CS),exchange of groups with methane,13.7,4.9
CC(Cl)CS + chlorine (ClCl) → CC(Cl)C(S)Cl + hydrogen chloride (Cl),chlorination of a saturated carbon,-110.6,-107.5
CC(F)CS + methane (C) → CCF + CCS,exchange of groups with methane,29.2,20.0
CC(F)CS + chlorine (ClCl) → FC(CS)CCl + hydrogen chloride (Cl),chlorination of a saturated carbon,-111.8,-109.3
CC(N)CC(N)=O + chlorine (ClCl) → NC(=O)CC(N)CCl + hydrogen chloride (Cl),chlorination of a saturated carbon,-121.2,-120.1
CC(N)CC(N)=O + methane (C) → CC(C)N + acetamide (CC(N)=O),exchange of groups with methane,19.5,3.1
CC(N)CCN + chlorine (ClCl) → CC(N)C(Cl)CN + hydrogen chloride (Cl),chlorination of a saturated carbon,-134.0,-131.9
CC(N)CCN + methane (C) → ethane (CC) + NCCCN,exchange of groups with methane,24.4,20.2
CC(N)CN(C)C + chlorine (ClCl) → CC(N)C(Cl)N(C)C + hydrogen chloride (Cl),chlorination of a saturated carbon,-149.3,-146.1
CC(N)CN(C)C + methane (C) → ethylamine (CCN) + CCN(C)C,exchange of groups with methane,30.4,20.6
CC(N)CS + methane (C) → ethylamine (CCN) + CCS,exchange of groups with methane,30.1,20.0
CC(N)CS + chlorine (ClCl) → CC(N)C(S)Cl + hydrogen chloride (Cl),chlorination of a saturated carbon,-120.9,-117.1
CC(N)C[N+](=O)[O-] + 3 hydrogen ([H][H]) → CC(N)CN + 2 water (O),reduction of the nitro group with hydrogen,-434.9,-421.1
CC(N)C[N+](=O)[O-] + chlorine (ClCl) → NC(CCl)C[N+](=O)[O-] + hydrogen chloride (Cl),chlorination of a saturated carbon,-118.8,-117.9
CC(O)CBr + methane (C) → bromoethane (CCBr) + ethanol (CCO),exchange of groups with methane,32.4,22.5
CC(O)CBr + chlorine (ClCl) → OC(CCl)CBr + hydrogen chloride (Cl),chlorination of a saturated carbon,-115.1,-112.4
CC(O)CC(F)(F)F → C=CCC(F)(F)F + water (O),loss of water,53.3,4.8
CC(O)CC(F)(F)F + chlorine (ClCl) → OC(CCl)CC(F)(F)F + hydrogen chloride (Cl),chlorination of a saturated carbon,-114.9,-112.4
CC(O)CS + methane (C) → ethanol (CCO) + CCS,exchange of groups with methane,36.0,25.3
CC(O)CS + methane (C) → 2-propanol (CC(C)O) + methanethiol (CS),exchange of groups with methane,22.5,12.8
CC(S)CBr + hydrogen chloride (Cl) → CC(S)CCl + hydrogen bromide (Br),exchange of bromine for chlorine,9.4,9.2
CC(S)CBr + methane (C) → bromomethane (CBr) + CC(C)S,exchange of groups with methane,18.6,13.2